# Reaction enthalpies from bond strengths (computed, gas phase, 298.15 K, bond dissociation enthalpies in kJ/mol, ±2 kJ/mol)

CCC1=CC(=O)OC1=O + F → O=C1C=C(CF)C(=O)O1 + C
Broken: C-C in CCC1=CC(=O)OC1=O 319.4, F-H in F 570.3
Formed: C-F in O=C1C=C(CF)C(=O)O1 397.8, C-H in C 438.0
ΔH = 889.7 - 835.8 = 53.9 kJ/mol

COC1=CC(=O)OC1=O + O → CO + O=C1C=C(O)C(=O)O1
Broken: C-O in COC1=CC(=O)OC1=O 304.6, O-H in O 496.4
Formed: C-O in CO 384.1, O-H in O=C1C=C(O)C(=O)O1 404.1
ΔH = 801.0 - 788.2 = 12.8 kJ/mol

N#CC1=CC(=O)OC1=O + N → NC1=CC(=O)OC1=O + C#N
Broken: C-C in N#CC1=CC(=O)OC1=O 555.3, N-H in N 448.6
Formed: C-N in NC1=CC(=O)OC1=O 495.9, C-H in C#N 528.3
ΔH = 1003.9 - 1024.2 = -20.3 kJ/mol

N#CCC1=CC(=O)OC1=O + F → N#CCF + O=C1C=CC(=O)O1
Broken: C-C in N#CCC1=CC(=O)OC1=O 426.7, F-H in F 570.3
Formed: C-F in N#CCF 412.9, C-H in O=C1C=CC(=O)O1 497.6
ΔH = 997.0 - 910.5 = 86.5 kJ/mol